Geometry, computed (gas phase, Å, at the energy minimum)

24
C11H11NO
C -0.823 -2.550 1.214
C -0.699 0.781 -0.382
H 0.933 -0.498 -2.017
H -0.915 -3.596 0.867
H -1.196 0.467 -1.290
H 0.987 1.922 2.885
C 0.394 0.254 1.683
C -0.313 -1.619 0.185
H 0.573 -3.204 -3.422
H 1.346 -1.677 -4.119
C 0.635 -1.532 -2.133
H -0.488 4.520 0.886
H -0.990 2.865 -0.794
C -0.594 2.135 -0.100
C 0.019 2.565 1.079
C 0.512 1.605 1.966
C 0.017 -2.187 -0.999
H 0.276 4.152 2.316
C 0.865 -2.171 -3.289
O -1.120 -2.248 2.348
H 0.765 -0.471 2.392
C -0.199 -0.184 0.495
H -0.167 -3.253 -1.109
N 0.183 3.924 1.340

Structure: C=C/C=C(/C=O)c1ccc(N)cc1

24
C11H11NO
C 1.607 -0.019 0.816
C -3.826 -2.252 -0.670
H -2.068 -3.280 -1.126
C 0.515 -2.435 -0.726
H -4.289 -1.346 -0.299
H -0.890 1.285 -1.048
C -0.262 -1.237 -0.343
C 0.611 2.422 -0.045
C 2.239 1.158 1.184
C 1.752 2.395 0.758
H 2.199 4.364 0.562
C -0.022 1.242 -0.403
N 2.361 3.580 1.171
H -0.074 -3.332 -0.966
H 3.122 1.120 1.809
H 2.012 -0.962 1.150
O 1.726 -2.480 -0.785
H -2.138 -0.385 -0.002
H 0.225 3.371 -0.397
H 3.336 3.488 1.400
C -2.492 -2.362 -0.746
H -4.477 -3.057 -0.974
C 0.454 -0.000 0.025
C -1.619 -1.276 -0.343

Structure: C=C/C=C(\C=O)c1ccc(N)cc1

19
C9H8OS
H -3.245 1.606 -3.120
H -0.974 1.966 -2.358
C -1.566 1.185 -1.904
H 0.875 2.011 -1.661
H 2.725 -2.061 2.854
C 1.870 -0.779 1.269
C 0.573 -2.030 2.726
C -1.007 0.369 -0.847
H -1.691 -0.379 -0.460
S -0.597 -1.256 1.748
H -3.451 0.230 -1.902
C 0.616 -0.452 0.810
H 0.261 -2.685 3.521
H 2.769 -0.376 0.836
C 1.842 -1.686 2.360
C 0.237 0.425 -0.297
O 2.358 1.525 -0.413
C -2.823 0.998 -2.334
C 1.226 1.389 -0.825

Structure: C=C/C=C(\C=O)c1cccs1

21
C10H9NO
H -0.999 1.087 -2.393
C 0.805 -1.928 1.845
H 2.271 -0.186 -3.612
H 0.597 0.473 4.009
H 0.095 -1.954 -0.180
N 0.954 -1.284 3.004
H 1.556 -0.280 -1.278
C -0.279 -0.065 0.789
C 1.296 0.170 -3.314
H 1.184 -2.941 1.811
C 0.896 0.120 -2.036
H 0.650 0.566 -4.086
H -2.661 1.643 -1.131
C -0.144 0.608 2.002
C 0.478 -0.037 3.062
O -2.821 1.346 0.855
C -0.402 0.610 -1.620
C -2.235 1.234 -0.197
H -0.519 1.613 2.121
C 0.203 -1.371 0.724
C -0.925 0.573 -0.374

Structure: C=C/C=C(/C=O)c1ccncc1

21
C10H9NO
H -0.236 -3.280 0.811
C 0.642 0.962 -2.713
O -0.354 -1.309 2.451
H -1.325 3.635 2.632
C -1.083 1.855 1.542
N 1.675 -3.979 -1.589
C -0.672 0.726 1.422
H 1.047 0.238 -3.408
H -1.144 3.856 0.887
C -0.236 -0.655 1.426
H 0.991 -1.390 -1.745
C 0.346 0.621 -1.450
C 0.662 -2.753 0.487
H -0.055 1.356 -0.772
H 1.361 -2.826 1.320
C 0.336 -1.298 0.218
H 0.486 1.968 -3.073
C -1.577 3.221 1.658
H -2.659 3.236 1.550
C 0.568 -0.736 -0.989
C 1.228 -3.448 -0.665

Structure: C=C/C=C(/CC#N)C(=O)C#CC